**Reaction enthalpies from bond strengths, computed (gas phase, 298.15 K, bond dissociation enthalpies in kJ/mol, ±2 kJ/mol)**

CC(C)C=CC1CC1 + hydrogen fluoride (F) -> fluoromethane (CF) + CCC=CC1CC1
Broken: C-C in CC(C)C=CC1CC1 308.5, F-H in hydrogen fluoride (F) 570.3
Formed: C-F in fluoromethane (CF) 461.5, C-H in CCC=CC1CC1 351.9
ΔH = 878.8 - 813.4 = 65.4 kJ/mol